Computed conformers (isolated molecules, atoms numbered as in the SMILES, hydrogens last, ±0.004 eV)

**N#CC/C=C/C=C/c1ccc(C(F)(F)F)cc1**

{"conformer": "1", "shape": "C2-C3-C4-C5 0°; C4-C5-C6-C7 -180°; C6-C7-C8-C9 9°; C10-C11-C12-F13 -19°", "energy_above_the_lowest_ev": 0.000}
{"conformer": "2", "shape": "C2-C3-C4-C5 123°; C4-C5-C6-C7 -179°; C6-C7-C8-C9 -171°; C10-C11-C12-F13 162°", "energy_above_the_lowest_ev": 0.038}
{"conformer": "3", "shape": "C2-C3-C4-C5 -123°; C4-C5-C6-C7 180°; C6-C7-C8-C9 -174°; C10-C11-C12-F13 -75°", "energy_above_the_lowest_ev": 0.038}
{"conformer": "4", "shape": "C2-C3-C4-C5 0°; C4-C5-C6-C7 -33°; C6-C7-C8-C9 -15°; C10-C11-C12-F13 139°", "energy_above_the_lowest_ev": 0.138}
{"conformer": "5", "shape": "C2-C3-C4-C5 124°; C4-C5-C6-C7 -34°; C6-C7-C8-C9 -19°; C10-C11-C12-F13 17°", "energy_above_the_lowest_ev": 0.174}

**N#CC/C=C\C=C\c1ccc(C(F)(F)F)cc1**

{"conformer": "1", "shape": "C2-C3-C4-C5 61°; C4-C5-C6-C7 180°; C6-C7-C8-C9 -15°; C10-C11-C12-F13 -167°", "energy_above_the_lowest_ev": 0.000}
{"conformer": "2", "shape": "C2-C3-C4-C5 -122°; C4-C5-C6-C7 -178°; C6-C7-C8-C9 -167°; C10-C11-C12-F13 43°", "energy_above_the_lowest_ev": 0.000}
{"conformer": "3", "shape": "C2-C3-C4-C5 123°; C4-C5-C6-C7 179°; C6-C7-C8-C9 177°; C10-C11-C12-F13 -56°", "energy_above_the_lowest_ev": 0.001}
{"conformer": "4", "shape": "C2-C3-C4-C5 67°; C4-C5-C6-C7 177°; C6-C7-C8-C9 164°; C10-C11-C12-F13 166°", "energy_above_the_lowest_ev": 0.003}
{"conformer": "5", "shape": "C2-C3-C4-C5 -98°; C4-C5-C6-C7 41°; C6-C7-C8-C9 -169°; C10-C11-C12-F13 1°", "energy_above_the_lowest_ev": 0.074}

**N#CC/C=C/C=C/c1ccc(Cl)cc1**

{"conformer": "1", "shape": "C2-C3-C4-C5 0°; C4-C5-C6-C7 180°; C6-C7-C8-C9 -174°", "energy_above_the_lowest_ev": 0.000}
{"conformer": "2", "shape": "C2-C3-C4-C5 -123°; C4-C5-C6-C7 179°; C6-C7-C8-C9 -175°", "energy_above_the_lowest_ev": 0.036}
{"conformer": "3", "shape": "C2-C3-C4-C5 0°; C4-C5-C6-C7 -33°; C6-C7-C8-C9 -13°", "energy_above_the_lowest_ev": 0.139}
{"conformer": "4", "shape": "C2-C3-C4-C5 124°; C4-C5-C6-C7 -32°; C6-C7-C8-C9 167°", "energy_above_the_lowest_ev": 0.171}

**N#CC/C=C/C=C\c1ccc(Cl)cc1**

{"conformer": "1", "shape": "C2-C3-C4-C5 6°; C4-C5-C6-C7 175°; C6-C7-C8-C9 -38°", "energy_above_the_lowest_ev": 0.000}
{"conformer": "2", "shape": "C2-C3-C4-C5 122°; C4-C5-C6-C7 174°; C6-C7-C8-C9 -41°", "energy_above_the_lowest_ev": 0.033}
{"conformer": "3", "shape": "C2-C3-C4-C5 -125°; C4-C5-C6-C7 -177°; C6-C7-C8-C9 -140°", "energy_above_the_lowest_ev": 0.035}
{"conformer": "4", "shape": "C2-C3-C4-C5 -1°; C4-C5-C6-C7 42°; C6-C7-C8-C9 45°", "energy_above_the_lowest_ev": 0.153}
{"conformer": "5", "shape": "C2-C3-C4-C5 -108°; C4-C5-C6-C7 -42°; C6-C7-C8-C9 -39°", "energy_above_the_lowest_ev": 0.174}

**N#CC/C=C\C=C\c1ccc(Cl)cc1**

{"conformer": "1", "shape": "C2-C3-C4-C5 124°; C4-C5-C6-C7 179°; C6-C7-C8-C9 -4°", "energy_above_the_lowest_ev": 0.000}
{"conformer": "2", "shape": "C2-C3-C4-C5 -120°; C4-C5-C6-C7 -179°; C6-C7-C8-C9 -175°", "energy_above_the_lowest_ev": 0.000}
{"conformer": "3", "shape": "C2-C3-C4-C5 -90°; C4-C5-C6-C7 -178°; C6-C7-C8-C9 -168°", "energy_above_the_lowest_ev": 0.009}
{"conformer": "4", "shape": "C2-C3-C4-C5 98°; C4-C5-C6-C7 -41°; C6-C7-C8-C9 169°", "energy_above_the_lowest_ev": 0.078}
{"conformer": "5", "shape": "C2-C3-C4-C5 -141°; C4-C5-C6-C7 -41°; C6-C7-C8-C9 165°", "energy_above_the_lowest_ev": 0.116}

**N#CC/C=C/C=C/c1ccc(F)cc1**

{"conformer": "1", "shape": "C2-C3-C4-C5 -1°; C4-C5-C6-C7 180°; C6-C7-C8-C9 5°", "energy_above_the_lowest_ev": 0.000}
{"conformer": "2", "shape": "C2-C3-C4-C5 -123°; C4-C5-C6-C7 180°; C6-C7-C8-C9 0°", "energy_above_the_lowest_ev": 0.034}
{"conformer": "3", "shape": "C2-C3-C4-C5 0°; C4-C5-C6-C7 -32°; C6-C7-C8-C9 -15°", "energy_above_the_lowest_ev": 0.138}
{"conformer": "4", "shape": "C2-C3-C4-C5 121°; C4-C5-C6-C7 33°; C6-C7-C8-C9 13°", "energy_above_the_lowest_ev": 0.165}